Interaction energies, calculated (gas phase, molecules kept rigid in the shapes that they have in contact, zero with the same shapes far apart, machine-learned potential, ±0.1 kcal/mol)

Oc1ccccc1 and Clc1ccccc1, H···C

| distance (Å) | energy (kcal/mol) |
| --- | --- |
| 2.02 | -2.3 |
| 2.22 | -4.5 |
| 2.42 | -5.0 |
| 2.62 | -4.7 |
| 2.82 | -4.1 |
| 3.12 | -3.2 |
| 3.42 | -2.4 |
| 3.92 | -1.5 |
| 4.42 | -1.0 |
| 5.42 | -0.4 |
| 6.42 | -0.2 |
| 8.42 | -0.1 |

CCCC and S=C=S, C···S

| distance (Å) | energy (kcal/mol) |
| --- | --- |
| 3.43 | -0.9 |
| 3.63 | -2.2 |
| 3.83 | -2.5 |
| 4.03 | -2.3 |
| 4.23 | -2.0 |
| 4.53 | -1.5 |
| 4.83 | -1.1 |
| 5.33 | -0.6 |
| 5.83 | -0.4 |
| 6.83 | -0.1 |
| 7.83 | -0.1 |
| 9.83 | 0.0 |

C=CC(=O)O and COC=O, H···O

| distance (Å) | energy (kcal/mol) |
| --- | --- |
| 1.47 | -1.0 |
| 1.67 | -5.9 |
| 1.87 | -6.9 |
| 2.07 | -6.4 |
| 2.27 | -5.4 |
| 2.57 | -3.9 |
| 2.87 | -2.7 |
| 3.37 | -1.5 |
| 3.87 | -0.9 |
| 4.87 | -0.3 |
| 5.87 | -0.1 |
| 7.87 | -0.1 |

C[C@@H]1CCN1 and CC=O, N···O

| distance (Å) | energy (kcal/mol) |
| --- | --- |
| 2.74 | -2.4 |
| 2.94 | -4.3 |
| 3.14 | -4.7 |
| 3.34 | -4.4 |
| 3.54 | -3.9 |
| 3.84 | -3.1 |
| 4.14 | -2.4 |
| 4.64 | -1.5 |
| 5.14 | -1.0 |
| 6.14 | -0.4 |
| 7.14 | -0.2 |
| 9.14 | -0.1 |

C=CC=O and CBr, H···Br

| distance (Å) | energy (kcal/mol) |
| --- | --- |
| 2.54 | -1.6 |
| 2.74 | -3.4 |
| 2.94 | -3.8 |
| 3.14 | -3.6 |
| 3.34 | -3.2 |
| 3.64 | -2.5 |
| 3.94 | -1.9 |
| 4.44 | -1.2 |
| 4.94 | -0.8 |
| 5.94 | -0.4 |
| 6.94 | -0.2 |
| 8.94 | -0.1 |

CCC(C)(C)F and CNC(C)=O, F···C

| distance (Å) | energy (kcal/mol) |
| --- | --- |
| 2.66 | -3.3 |
| 2.86 | -5.2 |
| 3.06 | -5.6 |
| 3.26 | -5.4 |
| 3.46 | -4.8 |
| 3.76 | -3.9 |
| 4.06 | -3.0 |
| 4.56 | -2.0 |
| 5.06 | -1.3 |
| 6.06 | -0.7 |
| 7.06 | -0.4 |
| 9.06 | -0.2 |